# Conformers (computed, isolated molecules, atoms numbered as in the SMILES, hydrogens last, machine-learned potential, ±0.4 kJ/mol)

## NNc1nc(C=O)c(C(=O)O[C@@H](O)C(F)(F)F)c(NN)n1

| conformer | shape | ΔE (kJ/mol) |
| --- | --- | --- |
| 1 | H22-N1-N2-C3 50°; N1-N2-C3-N4 5°; N4-C5-C6-O7 -139°; C5-C8-C9-O10 -158°; C8-C9-O11-C12 -159°; hydrogen bond O13-H···O7 2.11 Å; hydrogen bond N19-H···O10 1.97 Å | 0.0 |
| 2 | H22-N1-N2-C3 54°; N1-N2-C3-N4 -178°; N4-C5-C6-O7 137°; C5-C8-C9-O10 157°; C8-C9-O11-C12 175°; hydrogen bond O13-H···O10 2.16 Å; hydrogen bond N19-H···O10 1.98 Å | 4.1 |
| 3 | H22-N1-N2-C3 44°; N1-N2-C3-N4 -172°; N4-C5-C6-O7 131°; C5-C8-C9-O10 163°; C8-C9-O11-C12 -176°; hydrogen bond N19-H···O10 1.94 Å | 11.1 |
| 4 | H22-N1-N2-C3 -69°; N1-N2-C3-N4 -173°; N4-C5-C6-O7 121°; C5-C8-C9-O10 168°; C8-C9-O11-C12 -177°; hydrogen bond N19-H···O10 1.93 Å | 11.1 |
| 5 | H22-N1-N2-C3 -53°; N1-N2-C3-N4 176°; N4-C5-C6-O7 -130°; C5-C8-C9-O10 27°; C8-C9-O11-C12 -179°; hydrogen bond O13-H···O10 2.20 Å | 13.8 |

## NNc1nc(C[C@@H]2C[C@@H](N)CN2C(F)(F)F)cc2nnccc12

| conformer | shape | ΔE (kJ/mol) |
| --- | --- | --- |
| 1 | H24-N1-N2-C3 -22°; N1-N2-C3-N4 -13°; N4-C5-C6-C7 -90°; C5-C6-C7-C8 52°; C8-C9-N10-H33 -62° | 0.0 |
| 2 | H24-N1-N2-C3 -90°; N1-N2-C3-N4 11°; N4-C5-C6-C7 -98°; C5-C6-C7-C8 54°; C8-C9-N10-H33 -180° | 3.7 |
| 3 | H24-N1-N2-C3 -28°; N1-N2-C3-N4 -14°; N4-C5-C6-C7 84°; C5-C6-C7-C8 69°; C8-C9-N10-H33 -179° | 4.6 |
| 4 | H24-N1-N2-C3 -25°; N1-N2-C3-N4 -12°; N4-C5-C6-C7 -65°; C5-C6-C7-C8 -64°; C8-C9-N10-H33 -63° | 8.5 |
| 5 | H24-N1-N2-C3 -88°; N1-N2-C3-N4 138°; N4-C5-C6-C7 64°; C5-C6-C7-C8 -170°; C8-C9-N10-H33 62° | 18.1 |

## NNc1nc(C[C@@H]2C[C@H](N)CN2C(F)(F)F)cc2nnccc12

| conformer | shape | ΔE (kJ/mol) |
| --- | --- | --- |
| 1 | H24-N1-N2-C3 21°; N1-N2-C3-N4 11°; N4-C5-C6-C7 -63°; C5-C6-C7-C8 -62°; C8-C9-N10-H33 177° | 0.0 |
| 2 | H24-N1-N2-C3 -29°; N1-N2-C3-N4 -13°; N4-C5-C6-C7 67°; C5-C6-C7-C8 -173°; C8-C9-N10-H33 -64° | 1.5 |
| 3 | H24-N1-N2-C3 -26°; N1-N2-C3-N4 -12°; N4-C5-C6-C7 67°; C5-C6-C7-C8 -174°; C8-C9-N10-H33 59° | 1.6 |
| 4 | H24-N1-N2-C3 -26°; N1-N2-C3-N4 -12°; N4-C5-C6-C7 83°; C5-C6-C7-C8 -65°; C8-C9-N10-H33 -64° | 2.5 |
| 5 | H24-N1-N2-C3 85°; N1-N2-C3-N4 -13°; N4-C5-C6-C7 67°; C5-C6-C7-C8 -173°; C8-C9-N10-H33 71° | 2.6 |

## NNc1nc(CO)[nH]c1Cl

| conformer | shape | ΔE (kJ/mol) |
| --- | --- | --- |
| 1 | H11-N1-N2-C3 -86°; N1-N2-C3-N4 32°; N4-C5-C6-O7 149°; C5-C6-O7-H16 -70° | 0.0 |
| 2 | H11-N1-N2-C3 -27°; N1-N2-C3-N4 -27°; N4-C5-C6-O7 150°; C5-C6-O7-H16 -71° | 0.3 |
| 3 | H11-N1-N2-C3 28°; N1-N2-C3-N4 32°; N4-C5-C6-O7 179°; C5-C6-O7-H16 -177° | 0.7 |
| 4 | H11-N1-N2-C3 30°; N1-N2-C3-N4 -141°; N4-C5-C6-O7 -151°; C5-C6-O7-H16 71° | 1.4 |
| 5 | H11-N1-N2-C3 -87°; N1-N2-C3-N4 -139°; N4-C5-C6-O7 178°; C5-C6-O7-H16 179° | 2.1 |

## NNc1nc(Cl)c(C(=O)OCNC(=O)c2ncn[nH]2)o1

| conformer | shape | ΔE (kJ/mol) |
| --- | --- | --- |
| 1 | H21-N1-N2-C3 -35°; N1-N2-C3-N4 -14°; C5-C7-C8-O9 180°; C7-C8-O10-C11 -180°; C8-O10-C11-N12 70° | 0.0 |
| 2 | H21-N1-N2-C3 34°; N1-N2-C3-N4 15°; C5-C7-C8-O9 0°; C7-C8-O10-C11 179°; C8-O10-C11-N12 71° | 0.7 |
| 3 | H21-N1-N2-C3 32°; N1-N2-C3-N4 14°; C5-C7-C8-O9 1°; C7-C8-O10-C11 -178°; C8-O10-C11-N12 -179° | 10.4 |
| 4 | H21-N1-N2-C3 -32°; N1-N2-C3-N4 -15°; C5-C7-C8-O9 0°; C7-C8-O10-C11 179°; C8-O10-C11-N12 180° | 10.4 |
| 5 | H21-N1-N2-C3 138°; N1-N2-C3-N4 160°; C5-C7-C8-O9 -178°; C7-C8-O10-C11 179°; C8-O10-C11-N12 70° | 14.2 |

## NNc1nc(Cl)c(S)c2cnccc12

| conformer | shape | ΔE (kJ/mol) |
| --- | --- | --- |
| 1 | H15-N1-N2-C3 -87°; N1-N2-C3-N4 11°; C5-C7-S8-H18 -1° | 0.0 |
| 2 | H15-N1-N2-C3 155°; N1-N2-C3-N4 133°; C5-C7-S8-H18 -1° | 14.8 |
| 3 | H15-N1-N2-C3 95°; N1-N2-C3-N4 122°; C5-C7-S8-H18 -3° | 21.2 |